Computed conformers (isolated molecules, atoms numbered as in the SMILES, hydrogens last, machine-learned potential, ±0.4 kJ/mol)

CN[C@H]1C[C@H]2CC[C@@H]2[C@H]1C(=O)O[C@@H]1CCCCCN1

conformer: shape, relative energy (kJ/mol)
1: C1-N2-C3-C4 64°; C8-C9-C10-O11 177°; C9-C10-O12-C13 179°; C10-O12-C13-C14 -166°; hydrogen bond N2-H···O11 2.24 Å, 0.0
2: C1-N2-C3-C4 162°; C8-C9-C10-O11 -129°; C9-C10-O12-C13 -176°; C10-O12-C13-C14 -86°, 7.9
3: C1-N2-C3-C4 63°; C8-C9-C10-O11 -141°; C9-C10-O12-C13 178°; C10-O12-C13-C14 -84°, 9.7
4: C1-N2-C3-C4 -56°; C8-C9-C10-O11 13°; C9-C10-O12-C13 -165°; C10-O12-C13-C14 -147°, 11.5
5: C1-N2-C3-C4 63°; C8-C9-C10-O11 -2°; C9-C10-O12-C13 179°; C10-O12-C13-C14 -82°, 14.1

CN[C@H]1C[C@@H]2CCC[C@]2(C#CO[C@H](CO)Cc2nnon2)[C@H]1C

1: C1-N2-C3-C4 67°; C11-O12-C13-C14 -153°; O12-C13-C14-O15 -62°; C13-C14-O15-H41 64°; O12-C13-C16-C17 -67°, 0.0
2: C1-N2-C3-C4 170°; C11-O12-C13-C14 -171°; O12-C13-C14-O15 -65°; C13-C14-O15-H41 64°; O12-C13-C16-C17 -78°, 2.4
3: C1-N2-C3-C4 171°; C11-O12-C13-C14 -166°; O12-C13-C14-O15 64°; C13-C14-O15-H41 -58°; O12-C13-C16-C17 -168°, 7.3
4: C1-N2-C3-C4 178°; C11-O12-C13-C14 -67°; O12-C13-C14-O15 -71°; C13-C14-O15-H41 -88°; O12-C13-C16-C17 177°; hydrogen bond O15-H···N18 2.25 Å, 7.5
5: C1-N2-C3-C4 66°; C11-O12-C13-C14 -168°; O12-C13-C14-O15 -171°; C13-C14-O15-H41 89°; O12-C13-C16-C17 66°; hydrogen bond O15-H···N21 2.28 Å, 10.3

CNC1C[C@H]2CCC[C@@H]2C1

1: C1-N2-C3-C4 -175°, 0.0
2: C1-N2-C3-C4 61°, 3.4
3: C1-N2-C3-C4 63°, 8.0

CN[C@H]1C[C@@H]2CCC[C@@H]2C1

1: C1-N2-C3-C4 78°, 0.0
2: C1-N2-C3-C4 178°, 3.3
3: C1-N2-C3-C4 69°, 10.1
4: C1-N2-C3-C4 -55°, 14.1
5: C1-N2-C3-C4 -56°, 19.1